## Conformers (calculated, isolated molecules, atoms numbered as in the SMILES, hydrogens last, from a machine-learned potential, ±0.1 kcal/mol)

### COc1ccc([C@H]2C[C@H]2/C=C/N(C)C)cc1

conformer,shape,relative energy (kcal/mol)
1,C1-O2-C3-C4 180°; C5-C6-C7-C8 -143°; C8-C9-C10-C11 -149°; C10-C11-N12-C13 -141°,0.00
2,C1-O2-C3-C4 -179°; C5-C6-C7-C8 -138°; C8-C9-C10-C11 -149°; C10-C11-N12-C13 -7°,0.01
3,C1-O2-C3-C4 1°; C5-C6-C7-C8 38°; C8-C9-C10-C11 -145°; C10-C11-N12-C13 142°,0.08
4,C1-O2-C3-C4 -179°; C5-C6-C7-C8 -150°; C8-C9-C10-C11 -29°; C10-C11-N12-C13 -143°,0.77
5,C1-O2-C3-C4 -1°; C5-C6-C7-C8 -149°; C8-C9-C10-C11 -29°; C10-C11-N12-C13 -143°,0.91

### COc1ccc([C@H]2C[C@H]2/C=C\N(C)C)cc1

conformer,shape,relative energy (kcal/mol)
1,C1-O2-C3-C4 -179°; C5-C6-C7-C8 -132°; C8-C9-C10-C11 164°; C10-C11-N12-C13 20°,0.00
2,C1-O2-C3-C4 0°; C5-C6-C7-C8 -134°; C8-C9-C10-C11 165°; C10-C11-N12-C13 19°,0.02
3,C1-O2-C3-C4 -179°; C5-C6-C7-C8 50°; C8-C9-C10-C11 166°; C10-C11-N12-C13 18°,0.03
4,C1-O2-C3-C4 -1°; C5-C6-C7-C8 45°; C8-C9-C10-C11 175°; C10-C11-N12-C13 13°,0.08

### COc1ccc([C@H]2C[C@@H]2/C=C\N(C)C)cc1

conformer,shape,relative energy (kcal/mol)
1,C1-O2-C3-C4 0°; C5-C6-C7-C8 152°; C8-C9-C10-C11 -117°; C10-C11-N12-C13 179°,0.00
2,C1-O2-C3-C4 179°; C5-C6-C7-C8 153°; C8-C9-C10-C11 -118°; C10-C11-N12-C13 -49°,0.06
3,C1-O2-C3-C4 -178°; C5-C6-C7-C8 155°; C8-C9-C10-C11 -162°; C10-C11-N12-C13 -153°,0.16
4,C1-O2-C3-C4 -179°; C5-C6-C7-C8 155°; C8-C9-C10-C11 -151°; C10-C11-N12-C13 -159°,0.19

### CC[C@H](OC)c1nc(Br)oc1F

conformer,shape,relative energy (kcal/mol)
1,C1-C2-C3-O4 -176°; C2-C3-O4-C5 172°; C2-C3-C6-N7 50°,0.00
2,C1-C2-C3-O4 -62°; C2-C3-O4-C5 169°; C2-C3-C6-N7 49°,0.19
3,C1-C2-C3-O4 59°; C2-C3-O4-C5 163°; C2-C3-C6-N7 -76°,0.39
4,C1-C2-C3-O4 -62°; C2-C3-O4-C5 169°; C2-C3-C6-N7 -122°,0.58